Bond lengths and angles, calculated (gas phase, atoms numbered as in the SMILES, hydrogens last)

CC(=O)CCC(=O)/C=C/Oc1ccccc1:

| bond | length (Å) |
| --- | --- |
| C1-C2 | 1.502 |
| C2=O3 | 1.211 |
| C2-C4 | 1.518 |
| C4-C5 | 1.514 |
| C5-C6 | 1.514 |
| C6=O7 | 1.219 |
| C6-C8 | 1.472 |
| C8=C9 | 1.340 |
| C9-O10 | 1.348 |
| O10-C11 | 1.390 |
| C11:C12 | 1.386 |
| C12:C13 | 1.391 |
| C13:C14 | 1.391 |
| C14:C15 | 1.391 |
| C15:C16 | 1.391 |
| C16:C11 | 1.386 |
| C1-H17 | 1.090 |
| C1-H18 | 1.085 |
| C1-H19 | 1.091 |
| C4-H20 | 1.089 |
| C4-H21 | 1.093 |
| C5-H22 | 1.092 |
| C5-H23 | 1.092 |
| C8-H24 | 1.080 |
| C9-H25 | 1.080 |
| C12-H26 | 1.080 |
| C13-H27 | 1.081 |
| C14-H28 | 1.080 |
| C15-H29 | 1.081 |
| C16-H30 | 1.081 |

| angle | value (degrees) |
| --- | --- |
| C1-C2-O3 | 122.4 |
| C1-C2-C4 | 116.6 |
| O3-C2-C4 | 121.0 |
| C2-C4-C5 | 111.5 |
| C4-C5-C6 | 111.4 |
| C5-C6-O7 | 121.1 |
| C5-C6-C8 | 115.7 |
| O7-C6-C8 | 123.2 |
| C6-C8-C9 | 119.0 |
| C8-C9-O10 | 127.2 |
| C9-O10-C11 | 116.7 |
| O10-C11-C12 | 119.1 |
| O10-C11-C16 | 119.1 |
| C12-C11-C16 | 121.8 |

CC(=O)CCC(=O)/C=C\[N+](=O)[O-]:

| bond | length (Å) |
| --- | --- |
| C1-C2 | 1.503 |
| C2=O3 | 1.214 |
| C2-C4 | 1.512 |
| C4-C5 | 1.519 |
| C5-C6 | 1.513 |
| C6=O7 | 1.209 |
| C6-C8 | 1.503 |
| C8=C9 | 1.327 |
| C9-N10 | 1.453 |
| N10=O11 | 1.224 |
| N10-O12 | 1.222 |
| C1-H13 | 1.090 |
| C1-H14 | 1.085 |
| C1-H15 | 1.090 |
| C4-H16 | 1.092 |
| C4-H17 | 1.091 |
| C5-H18 | 1.089 |
| C5-H19 | 1.089 |
| C8-H20 | 1.082 |
| C9-H21 | 1.076 |

| angle | value (degrees) |
| --- | --- |
| C1-C2-O3 | 122.2 |
| C1-C2-C4 | 117.0 |
| O3-C2-C4 | 120.8 |
| C2-C4-C5 | 111.6 |
| C4-C5-C6 | 110.1 |
| C5-C6-O7 | 122.1 |
| C5-C6-C8 | 119.0 |
| O7-C6-C8 | 118.7 |
| C6-C8-C9 | 127.9 |
| C8-C9-N10 | 121.8 |
| C9-N10-O11 | 118.4 |
| C9-N10-O12 | 116.3 |
| O11-N10-O12 | 125.3 |

CC(=O)CCC(=O)/C=C/[Si](C)(C)C:

| bond | length (Å) |
| --- | --- |
| C1-C2 | 1.502 |
| C2=O3 | 1.211 |
| C2-C4 | 1.517 |
| C4-C5 | 1.515 |
| C5-C6 | 1.515 |
| C6=O7 | 1.218 |
| C6-C8 | 1.482 |
| C8=C9 | 1.342 |
| C9-Si10 | 1.871 |
| Si10-C11 | 1.864 |
| Si10-C12 | 1.867 |
| Si10-C13 | 1.866 |
| C1-H14 | 1.090 |
| C1-H15 | 1.091 |
| C1-H16 | 1.085 |
| C4-H17 | 1.093 |
| C4-H18 | 1.089 |
| C5-H19 | 1.091 |
| C5-H20 | 1.091 |
| C8-H21 | 1.085 |
| C9-H22 | 1.088 |
| C11-H23 | 1.091 |
| C11-H24 | 1.091 |
| C11-H25 | 1.091 |
| C12-H26 | 1.091 |
| C12-H27 | 1.090 |
| C12-H28 | 1.091 |
| C13-H29 | 1.091 |
| C13-H30 | 1.090 |
| C13-H31 | 1.091 |

| angle | value (degrees) |
| --- | --- |
| C1-C2-O3 | 122.4 |
| C1-C2-C4 | 116.5 |
| O3-C2-C4 | 121.1 |
| C2-C4-C5 | 111.6 |
| C4-C5-C6 | 110.7 |
| C5-C6-O7 | 120.8 |
| C5-C6-C8 | 119.5 |
| O7-C6-C8 | 119.7 |
| C6-C8-C9 | 125.1 |
| C8-C9-Si10 | 124.2 |
| C9-Si10-C11 | 109.2 |
| C9-Si10-C12 | 108.3 |
| C9-Si10-C13 | 108.3 |
| C11-Si10-C12 | 110.5 |

CC(=O)CCC(=O)/C=C/c1ccc(N)cc1:

| bond | length (Å) |
| --- | --- |
| C1-C2 | 1.502 |
| C2=O3 | 1.212 |
| C2-C4 | 1.518 |
| C4-C5 | 1.516 |
| C5-C6 | 1.518 |
| C6=O7 | 1.221 |
| C6-C8 | 1.469 |
| C8=C9 | 1.344 |
| C9-C10 | 1.457 |
| C10:C11 | 1.401 |
| C11:C12 | 1.382 |
| C12:C13 | 1.401 |
| C13-N14 | 1.389 |
| C13:C15 | 1.396 |
| C15:C16 | 1.386 |
| C16:C10 | 1.398 |
| C1-H17 | 1.091 |
| C1-H18 | 1.085 |
| C1-H19 | 1.090 |
| C4-H20 | 1.093 |
| C4-H21 | 1.089 |
| C5-H22 | 1.091 |
| C5-H23 | 1.091 |
| C8-H24 | 1.082 |
| C9-H25 | 1.085 |
| C11-H26 | 1.081 |
| C12-H27 | 1.082 |
| N14-H28 | 1.005 |
| N14-H29 | 1.006 |
| C15-H30 | 1.082 |
| C16-H31 | 1.083 |

| angle | value (degrees) |
| --- | --- |
| C1-C2-O3 | 122.4 |
| C1-C2-C4 | 116.7 |
| O3-C2-C4 | 120.9 |
| C2-C4-C5 | 111.4 |
| C4-C5-C6 | 110.6 |
| C5-C6-O7 | 120.3 |
| C5-C6-C8 | 119.7 |
| O7-C6-C8 | 120.0 |
| C6-C8-C9 | 123.8 |
| C8-C9-C10 | 126.9 |
| C9-C10-C11 | 123.3 |
| C9-C10-C16 | 119.1 |
| C11-C10-C16 | 117.6 |
| C10-C11-C12 | 121.2 |

CC(=O)CCC(=O)/C=C\c1ccc(N)cc1:

| bond | length (Å) |
| --- | --- |
| C1-C2 | 1.502 |
| C2=O3 | 1.213 |
| C2-C4 | 1.516 |
| C4-C5 | 1.516 |
| C5-C6 | 1.516 |
| C6=O7 | 1.218 |
| C6-C8 | 1.487 |
| C8=C9 | 1.343 |
| C9-C10 | 1.465 |
| C10:C11 | 1.398 |
| C11:C12 | 1.385 |
| C12:C13 | 1.397 |
| C13-N14 | 1.393 |
| C13:C15 | 1.398 |
| C15:C16 | 1.385 |
| C16:C10 | 1.399 |
| C1-H17 | 1.090 |
| C1-H18 | 1.085 |
| C1-H19 | 1.090 |
| C4-H20 | 1.093 |
| C4-H21 | 1.089 |
| C5-H22 | 1.093 |
| C5-H23 | 1.089 |
| C8-H24 | 1.083 |
| C9-H25 | 1.085 |
| C11-H26 | 1.081 |
| C12-H27 | 1.082 |
| N14-H28 | 1.006 |
| N14-H29 | 1.006 |
| C15-H30 | 1.082 |
| C16-H31 | 1.083 |

| angle | value (degrees) |
| --- | --- |
| C1-C2-O3 | 122.3 |
| C1-C2-C4 | 116.6 |
| O3-C2-C4 | 121.1 |
| C2-C4-C5 | 112.0 |
| C4-C5-C6 | 111.0 |
| C5-C6-O7 | 120.6 |
| C5-C6-C8 | 119.2 |
| O7-C6-C8 | 119.9 |
| C6-C8-C9 | 128.4 |
| C8-C9-C10 | 128.3 |
| C9-C10-C11 | 122.4 |
| C9-C10-C16 | 119.7 |
| C11-C10-C16 | 117.9 |
| C10-C11-C12 | 121.1 |

CC(=O)CCC(=O)/C=C/c1ccccc1:

| bond | length (Å) |
| --- | --- |
| C1-C2 | 1.502 |
| C2=O3 | 1.211 |
| C2-C4 | 1.517 |
| C4-C5 | 1.516 |
| C5-C6 | 1.516 |
| C6=O7 | 1.219 |
| C6-C8 | 1.473 |
| C8=C9 | 1.342 |
| C9-C10 | 1.463 |
| C10:C11 | 1.400 |
| C11:C12 | 1.386 |
| C12:C13 | 1.393 |
| C13:C14 | 1.389 |
| C14:C15 | 1.390 |
| C15:C10 | 1.398 |
| C1-H16 | 1.085 |
| C1-H17 | 1.090 |
| C1-H18 | 1.091 |
| C4-H19 | 1.093 |
| C4-H20 | 1.089 |
| C5-H21 | 1.091 |
| C5-H22 | 1.091 |
| C8-H23 | 1.082 |
| C9-H24 | 1.084 |
| C11-H25 | 1.081 |
| C12-H26 | 1.081 |
| C13-H27 | 1.081 |
| C14-H28 | 1.081 |
| C15-H29 | 1.082 |

| angle | value (degrees) |
| --- | --- |
| C1-C2-O3 | 122.5 |
| C1-C2-C4 | 116.6 |
| O3-C2-C4 | 120.9 |
| C2-C4-C5 | 111.5 |
| C4-C5-C6 | 110.6 |
| C5-C6-O7 | 120.5 |
| C5-C6-C8 | 119.7 |
| O7-C6-C8 | 119.8 |
| C6-C8-C9 | 123.9 |
| C8-C9-C10 | 126.5 |
| C9-C10-C11 | 122.9 |
| C9-C10-C15 | 118.6 |
| C11-C10-C15 | 118.6 |
| C10-C11-C12 | 120.5 |